**Bond strengths (computed, isolated molecules, 298.15 K, some bonds left out, ±1.9 kJ/mol)**

**CSC1CCC(=O)O1**

bond: radicals formed | bond dissociation enthalpy (kJ/mol)
C-S: [CH3] + O=C1CCC([S])O1 | 319.8
C-S: C[S] + O=C1CC[CH]O1 | 303.0
C-H: [CH2]SC1CCC(=O)O1 + [H] | 399.4
C-H: CS[C]1CCC(=O)O1 + [H] | 391.4
C-H: CSC1[CH]CC(=O)O1 + [H] | 413.4
C-H: CSC1C[CH]C(=O)O1 + [H] | 399.1

**COCC(=O)Br**

C-O: [CH3] + [O]CC(=O)Br | 359.7
C-O: C[O] + [CH2]C(=O)Br | 332.9
C-Br: COC[C]=O + [Br] | 290.1
C-H: [CH2]OCC(=O)Br + [H] | 410.0
C-H: CO[CH]C(=O)Br + [H] | 359.2

**CC(CN)OO**

C-N: [CH2]C(C)OO + [NH2] | 370.4
C-O: C[CH]CN + [O]O | 309.1
O-O: CC([O])CN + [OH] | 191.5
C-H: [CH2]C(CN)OO + [H] | 429.5
C-H: CC([CH]N)OO + [H] | 386.3
N-H: CC(C[NH])OO + [H] | 427.8
O-H: CC(CN)O[O] + [H] | 361.7

**N#Cc1cscc1CO**

C-C: [C]#N + OCc1[c]csc1 | 573.6
C-C: N#Cc1[c]csc1 + [CH2]O | 436.1
C-O: [CH2]c1cscc1C#N + [OH] | 342.1
C-H: N#Cc1[c]scc1CO + [H] | 499.1
C-H: N#Cc1cs[c]c1CO + [H] | 500.3
C-H: N#Cc1cscc1[CH]O + [H] | 348.9
O-H: N#Cc1cscc1C[O] + [H] | 441.0

**CC(C)(F)C[N+](=O)[O-]**

C-C: [CH3] + C[C](F)C[N+](=O)[O-] | 377.3
C-F: C[C](C)C[N+](=O)[O-] + [F] | 470.8
C-C: C[C](C)F + [CH2][N+](=O)[O-] | 370.6
C-H: [CH2]C(C)(F)C[N+](=O)[O-] + [H] | 434.2
C-H: CC(C)(F)[CH][N+](=O)[O-] + [H] | 413.9
C-N: [CH2]C(C)(C)F + O=[N+][O-] | 253.8

**C1CC2SCC2CO1**

C-H: [CH]1CC2SCC2CO1 + [H] | 400.1
C-H: [CH]1COCC2CSC12 + [H] | 404.7
C-H: C1C[C]2SCC2CO1 + [H] | 386.5
C-H: [CH]1SC2CCOCC12 + [H] | 397.1
C-H: C1CC2SC[C]2CO1 + [H] | 415.0
C-H: [CH]1OCCC2SCC12 + [H] | 392.6

**C=CCCCOO**

C-C: [CH]=C + [CH2]CCOO | 418.9
C-C: [CH2]C=C + [CH2]COO | 315.4
C-O: [CH2]CCC=C + [O]O | 294.1
O-O: C=CCCC[O] + [OH] | 182.9
C-H: [CH]=CCCCOO + [H] | 464.5
C-H: C=[C]CCCOO + [H] | 449.7
C-H: C=C[CH]CCOO + [H] | 356.5
C-H: C=CC[CH]COO + [H] | 417.2
O-H: C=CCCCO[O] + [H] | 354.0